## Conformers, computed (gas phase, atoms numbered as in the SMILES, hydrogens last, machine-learned potential, ±0.1 kcal/mol)

### C[S@](=O)CC(=O)C(=O)C[C@H]1CO1

conformer: shape | ΔE (kcal/mol)
1: C1-S2-C4-C5 63°; S2-C4-C5-O6 -104°; C4-C5-C7-O8 38°; C5-C7-C9-C10 70°; C7-C9-C10-C11 -150° | 0.00
2: C1-S2-C4-C5 75°; S2-C4-C5-O6 -95°; C4-C5-C7-O8 35°; C5-C7-C9-C10 -178°; C7-C9-C10-C11 93° | 0.45
3: C1-S2-C4-C5 76°; S2-C4-C5-O6 -94°; C4-C5-C7-O8 37°; C5-C7-C9-C10 -175°; C7-C9-C10-C11 -153° | 1.51
4: C1-S2-C4-C5 161°; S2-C4-C5-O6 91°; C4-C5-C7-O8 -29°; C5-C7-C9-C10 -73°; C7-C9-C10-C11 93° | 1.82
5: C1-S2-C4-C5 154°; S2-C4-C5-O6 98°; C4-C5-C7-O8 -39°; C5-C7-C9-C10 -173°; C7-C9-C10-C11 86° | 1.87

### C[S@](=O)CC(=O)C(=O)C[C@@H]1CO1

1: C1-S2-C4-C5 54°; S2-C4-C5-O6 -98°; C4-C5-C7-O8 19°; C5-C7-C9-C10 81°; C7-C9-C10-C11 31° | 0.00
2: C1-S2-C4-C5 76°; S2-C4-C5-O6 -94°; C4-C5-C7-O8 34°; C5-C7-C9-C10 -170°; C7-C9-C10-C11 152° | 0.57
3: C1-S2-C4-C5 64°; S2-C4-C5-O6 -108°; C4-C5-C7-O8 54°; C5-C7-C9-C10 -29°; C7-C9-C10-C11 147° | 1.75
4: C1-S2-C4-C5 -66°; S2-C4-C5-O6 -7°; C4-C5-C7-O8 26°; C5-C7-C9-C10 78°; C7-C9-C10-C11 46° | 2.17

### C[S@](=O)CC(=O)C(=O)COC(F)(F)F

1: C1-S2-C4-C5 77°; S2-C4-C5-O6 -94°; C4-C5-C7-O8 35°; C5-C7-C9-O10 -174°; C7-C9-O10-C11 -178° | 0.00
2: C1-S2-C4-C5 77°; S2-C4-C5-O6 -95°; C4-C5-C7-O8 39°; C5-C7-C9-O10 -171°; C7-C9-O10-C11 -97° | 0.05
3: C1-S2-C4-C5 110°; S2-C4-C5-O6 114°; C4-C5-C7-O8 -35°; C5-C7-C9-O10 173°; C7-C9-O10-C11 96° | 0.59
4: C1-S2-C4-C5 112°; S2-C4-C5-O6 112°; C4-C5-C7-O8 -31°; C5-C7-C9-O10 176°; C7-C9-O10-C11 177° | 0.77